# Bond strengths of CN1CCC(C(N)=O)CC1, computed (isolated molecules, 298.15 K, ±2 kJ/mol)

bond,radicals formed,bond dissociation enthalpy (kJ/mol)
C-N,[CH3] + NC(=O)C1CC[N]CC1,338.8
C-C,CN1CC[CH]CC1 + N[C]=O,360.9
C-N,CN1CCC([C]=O)CC1 + [NH2],410.6
C-H,[CH2]N1CCC(C(N)=O)CC1 + [H],392.7
C-H,CN1[CH]CC(C(N)=O)CC1 + [H],384.2
C-H,CN1C[CH]C(C(N)=O)CC1 + [H],424.5
C-H,CN1CC[C](C(N)=O)CC1 + [H],386.5
N-H,CN1CCC(C([NH])=O)CC1 + [H],466.9